## Interaction energies of OC=O and methylphosphine (CP), H···P (calculated, isolated molecules, molecules kept rigid in the shapes that they have in contact, zero with the same shapes far apart, ±0.4 kJ/mol)

{"distance_angstrom": 1.99, "energy_kj_per_mol": -11}
{"distance_angstrom": 2.19, "energy_kj_per_mol": -22}
{"distance_angstrom": 2.39, "energy_kj_per_mol": -25}
{"distance_angstrom": 2.59, "energy_kj_per_mol": -23}
{"distance_angstrom": 2.79, "energy_kj_per_mol": -20}
{"distance_angstrom": 3.09, "energy_kj_per_mol": -16}
{"distance_angstrom": 3.39, "energy_kj_per_mol": -11}
{"distance_angstrom": 3.89, "energy_kj_per_mol": -7}
{"distance_angstrom": 4.39, "energy_kj_per_mol": -4}
{"distance_angstrom": 5.39, "energy_kj_per_mol": -1}
{"distance_angstrom": 6.39, "energy_kj_per_mol": 0}
{"distance_angstrom": 8.39, "energy_kj_per_mol": 0}